Calculated positions (Å), molecules relaxed and distorted. Atoms in the order of the SMILES, hydrogens last

# CC(=O)O/C=C/c1cccc(N)c1

0.438 eV higher:
atom x y z
C1 1.470 2.640 -4.041
C2 1.003 2.447 -2.677
O3 0.703 3.283 -1.853
O4 0.863 1.089 -2.420
C5 0.407 0.702 -1.189
C6 0.266 -0.586 -0.945
C7 -0.228 -1.091 0.424
C8 -0.769 -2.356 0.440
C9 -1.231 -2.879 1.621
C10 -1.231 -2.091 2.833
C11 -0.643 -0.835 2.772
N12 -0.520 -0.070 3.957
C13 -0.155 -0.346 1.553
H14 2.446 2.089 -4.222
H15 1.584 3.684 -4.210
H16 0.774 2.275 -4.790
H17 0.212 1.525 -0.503
H18 0.434 -1.312 -1.705
H19 -0.791 -2.977 -0.448
H20 -1.679 -3.890 1.682
H21 -1.545 -2.511 3.739
H22 -0.487 0.926 3.798
H23 -1.187 -0.335 4.606
H24 0.285 0.633 1.530

Relaxed:
atom x y z
C1 1.484 2.644 -4.063
C2 0.986 2.410 -2.671
O3 0.712 3.259 -1.869
O4 0.878 1.075 -2.427
C5 0.423 0.707 -1.176
C6 0.239 -0.583 -0.904
C7 -0.231 -1.094 0.387
C8 -0.776 -2.378 0.445
C9 -1.257 -2.875 1.650
C10 -1.196 -2.110 2.805
C11 -0.642 -0.828 2.765
N12 -0.508 -0.082 3.938
C13 -0.157 -0.334 1.557
H14 2.431 2.129 -4.207
H15 1.603 3.708 -4.226
H16 0.773 2.233 -4.777
H17 0.238 1.529 -0.503
H18 0.420 -1.307 -1.689
H19 -0.832 -2.977 -0.454
H20 -1.684 -3.867 1.691
H21 -1.565 -2.505 3.744
H22 -0.460 0.913 3.794
H23 -1.180 -0.314 4.651
H24 0.303 0.647 1.539

# COC(=O)CC(=O)/C=C\c1ccc(N)cc1

Relaxed:
atom x y z
C1 1.734 3.874 -2.049
O2 0.518 3.123 -1.952
C3 0.632 1.976 -1.272
O4 1.644 1.613 -0.730
C5 -0.651 1.191 -1.284
C6 -0.558 0.054 -2.294
O7 0.140 0.163 -3.281
C8 -1.451 -1.118 -2.116
C9 -1.637 -1.843 -1.000
C10 -0.936 -1.726 0.278
C11 -1.596 -2.076 1.461
C12 -0.979 -1.953 2.694
C13 0.338 -1.492 2.782
N14 0.986 -1.425 4.010
C15 1.018 -1.174 1.603
C16 0.392 -1.297 0.374
H17 1.484 4.759 -2.622
H18 2.494 3.287 -2.557
H19 2.091 4.143 -1.059
H20 -1.481 1.823 -1.604
H21 -0.859 0.814 -0.287
H22 -1.962 -1.414 -3.024
H23 -2.374 -2.638 -1.054
H24 -2.616 -2.435 1.412
H25 -1.512 -2.223 3.597
H26 0.381 -1.318 4.805
H27 1.765 -0.787 4.041
H28 2.044 -0.836 1.648
H29 0.954 -1.061 -0.518

0.551 eV higher:
atom x y z
C1 1.734 3.874 -2.049
O2 0.518 3.123 -1.952
C3 0.632 1.976 -1.272
O4 1.644 1.613 -0.730
C5 -0.651 1.191 -1.284
C6 -0.558 0.054 -2.294
O7 0.140 0.163 -3.281
C8 -1.451 -1.118 -2.116
C9 -1.637 -1.843 -1.000
C10 -0.936 -1.726 0.278
C11 -1.596 -2.076 1.461
C12 -0.979 -1.953 2.694
C13 0.338 -1.492 2.782
N14 0.986 -1.425 4.010
C15 1.018 -1.174 1.603
C16 0.392 -1.297 0.374
H17 1.484 4.759 -2.622
H18 2.494 3.287 -2.557
H19 2.091 4.143 -1.059
H20 -1.481 1.823 -1.604
H21 -0.859 0.814 -0.287
H22 -2.065 -1.473 -3.206
H23 -2.374 -2.638 -1.054
H24 -2.616 -2.435 1.412
H25 -1.512 -2.223 3.597
H26 0.381 -1.318 4.805
H27 1.765 -0.787 4.041
H28 2.044 -0.836 1.648
H29 0.954 -1.061 -0.518